Calculated bonds broken and formed (gas phase, 298.15 K, bond dissociation enthalpies in kJ/mol, from a machine-learned potential, ±3 kJ/mol):

OCc1ccc2cccc(CO)c2c1 + ClCl (chlorine) -> OCc1ccc2c(Cl)ccc(CO)c2c1 + Cl (hydrogen chloride); broken C-H in OCc1ccc2cccc(CO)c2c1 478, Cl-Cl in ClCl (chlorine) 242; formed C-Cl in OCc1ccc2c(Cl)ccc(CO)c2c1 406, H-Cl in Cl (hydrogen chloride) 431; ΔH 720 - 837 = -117 kJ/mol

OCc1ccc2cccc(S)c2c1 + C (methane) -> CS (methanethiol) + OCc1ccc2ccccc2c1; broken S-C in OCc1ccc2cccc(S)c2c1 367, C-H in C (methane) 438; formed S-C in CS (methanethiol) 311, C-H in OCc1ccc2ccccc2c1 473; ΔH 805 - 784 = 21 kJ/mol

OCc1cccc2ccc(-c3ccccc3)cc12 + OO (hydrogen peroxide) -> OCc1cccc2ccc(O)cc12 + Oc1ccccc1 (phenol); broken C-C in OCc1cccc2ccc(-c3ccccc3)cc12 496, O-O in OO (hydrogen peroxide) 210; formed C-O in OCc1cccc2ccc(O)cc12 470, C-O in Oc1ccccc1 (phenol) 466; ΔH 706 - 936 = -230 kJ/mol

OCc1cccc2ccc(C(F)(F)F)cc12 + OO (hydrogen peroxide) -> OC(O)c1cccc2ccc(C(F)(F)F)cc12 + O (water); broken C-H in OCc1cccc2ccc(C(F)(F)F)cc12 345, O-O in OO (hydrogen peroxide) 210; formed C-O in OC(O)c1cccc2ccc(C(F)(F)F)cc12 359, H-O in O (water) 496; ΔH 555 - 855 = -300 kJ/mol